# Bonds broken and formed, calculated (isolated molecules, 298.15 K, bond dissociation enthalpies in kJ/mol, from a machine-learned potential, ±2 kJ/mol)

C=CN1CCOC(CN)C1 + CCl → CN1CCOC(CN)C1 + C=CCl
Broken: N-C in C=CN1CCOC(CN)C1 403.2, C-Cl in CCl 349.7
Formed: N-C in CN1CCOC(CN)C1 335.7, C-Cl in C=CCl 396.0
ΔH = 752.9 - 731.7 = 21.2 kJ/mol